Reaction enthalpies from bond strengths, computed (gas phase, 298.15 K, bond dissociation enthalpies in kcal/mol, machine-learned potential, ±0.6 kcal/mol):

CN(C)c1ccnc(Cl)c1 + ClCl → CN(CCl)c1ccnc(Cl)c1 + Cl: ΔH -31.6 kcal/mol
  broken: C-H in CN(C)c1ccnc(Cl)c1 91.1, Cl-Cl in ClCl 57.8
  formed: C-Cl in CN(CCl)c1ccnc(Cl)c1 77.5, H-Cl in Cl 103.0

CN(C)c1ccnc(S(C)(=O)=O)c1 + O → CS(=O)(=O)O + CN(C)c1ccncc1: ΔH -0.6 kcal/mol
  broken: S-C in CN(C)c1ccnc(S(C)(=O)=O)c1 78.3, O-H in O 118.6
  formed: S-O in CS(=O)(=O)O 90.4, C-H in CN(C)c1ccncc1 107.1

COC(=O)c1cc(C#N)ccn1 + Br → COC(=O)c1cc(Br)ccn1 + C#N: ΔH 10.3 kcal/mol
  broken: C-C in COC(=O)c1cc(C#N)ccn1 130.4, Br-H in Br 87.2
  formed: C-Br in COC(=O)c1cc(Br)ccn1 81.0, C-H in C#N 126.3

COC(=O)c1cc(C(=O)O)ccn1 + ClCl → O=C(O)c1ccnc(C(=O)OCCl)c1 + Cl: ΔH -27.7 kcal/mol
  broken: C-H in COC(=O)c1cc(C(=O)O)ccn1 99.3, Cl-Cl in ClCl 57.8
  formed: C-Cl in O=C(O)c1ccnc(C(=O)OCCl)c1 81.8, H-Cl in Cl 103.0

COC(=O)c1cc(C(F)(F)F)ccn1 + Br → FC(F)(F)c1ccnc(Br)c1 + COC=O: ΔH 10.7 kcal/mol
  broken: C-C in COC(=O)c1cc(C(F)(F)F)ccn1 100.2, Br-H in Br 87.2
  formed: C-Br in FC(F)(F)c1ccnc(Br)c1 77.3, C-H in COC=O 99.4